## Enthalpies of homolysis (computed, gas phase, 298.15 K, some bonds left out, ±2 kJ/mol)

### CC1(C(N)=O)OCCO1

bond: radicals formed, enthalpy of homolysis (kJ/mol)
C-C: C[C]1OCCO1 + N[C]=O, 339
C-C: [CH3] + NC(=O)[C]1OCCO1, 346
C-H: CC1(C(N)=O)O[CH]CO1 + [H], 402
C-N: CC1([C]=O)OCCO1 + [NH2], 414
C-H: [CH2]C1(C(N)=O)OCCO1 + [H], 437
N-H: CC1(C([NH])=O)OCCO1 + [H], 475

### CC(=O)NCNC(=O)c1cccc(S)c1

S-H: CC(=O)NCNC(=O)c1cccc([S])c1 + [H], 339
C-S: CC(=O)NCNC(=O)c1c[c]ccc1 + [SH], 368
C-C: [CH3] + O=[C]NCNC(=O)c1cccc(S)c1, 375
C-H: CC(=O)N[CH]NC(=O)c1cccc(S)c1 + [H], 385
C-N: [CH2]NC(C)=O + [NH]C(=O)c1cccc(S)c1, 389
C-N: CC([NH])=O + [CH2]NC(=O)c1cccc(S)c1, 391
C-H: [CH2]C(=O)NCNC(=O)c1cccc(S)c1 + [H], 411
C-N: C[C]=O + [NH]CNC(=O)c1cccc(S)c1, 415
C-N: CC(=O)NC[NH] + O=[C]c1cccc(S)c1, 416
C-C: CC(=O)NCN[C]=O + Sc1c[c]ccc1, 429
N-H: CC(=O)NC[N]C(=O)c1cccc(S)c1 + [H], 458
N-H: CC(=O)[N]CNC(=O)c1cccc(S)c1 + [H], 461
C-H: CC(=O)NCNC(=O)c1[c]c(S)ccc1 + [H], 468
C-H: CC(=O)NCNC(=O)c1[c]ccc(S)c1 + [H], 469
C-H: CC(=O)NCNC(=O)c1c[c]cc(S)c1 + [H], 473
C-H: CC(=O)NCNC(=O)c1cc[c]c(S)c1 + [H], 475

### CC(=O)Nc1c[nH]c2cc(C(=O)O)ccc12

C-N: C[C]=O + [NH]c1c[nH]c2cc(C(=O)O)ccc12, 335
N-H: CC(=O)NC1=C[N]c2cc(C(=O)O)ccc21 + [H], 365
C-C: [CH3] + O=[C]Nc1c[nH]c2cc(C(=O)O)ccc12, 374
N-H: CC(=O)[N]c1c[nH]c2cc(C(=O)O)ccc12 + [H], 375
C-H: [CH2]C(=O)Nc1c[nH]c2cc(C(=O)O)ccc12 + [H], 408
C-C: CC(=O)Nc1c[nH]c2c[c]ccc12 + O=[C]O, 454
O-H: CC(=O)Nc1c[nH]c2cc(C([O])=O)ccc12 + [H], 456
C-O: CC(=O)Nc1c[nH]c2cc([C]=O)ccc12 + [OH], 457
C-H: CC(=O)Nc1c[nH]c2cc(C(=O)O)c[c]c12 + [H], 472
C-H: CC(=O)Nc1c[nH]c2cc(C(=O)O)[c]cc12 + [H], 478
C-H: CC(=O)Nc1c[nH]c2[c]c(C(=O)O)ccc12 + [H], 480
C-N: CC([NH])=O + O=C(O)c1ccc2[c]c[nH]c2c1, 487
C-H: CC(=O)Nc1[c][nH]c2cc(C(=O)O)ccc12 + [H], 492

### CC(=O)OOCS(C)(=O)=O

O-O: CC([O])=O + CS(=O)(=O)C[O], 162
C-S: CC(=O)OOC[S](=O)=O + [CH3], 311
C-O: CC(=O)O[O] + [CH2]S(C)(=O)=O, 322
C-O: C[C]=O + CS(=O)(=O)CO[O], 347
C-H: [CH2]C(=O)OOCS(C)(=O)=O + [H], 418
C-H: [CH2]S(=O)(=O)COOC(C)=O + [H], 439

### CCC(C)(C)CF

C-C: [CH2]C + C[C](C)CF, 359
C-C: CC[C](C)CF + [CH3], 366
C-C: [CH3] + [CH2]C(C)(C)CF, 374
C-C: CC[C](C)C + [CH2]F, 374
C-H: C[CH]C(C)(C)CF + [H], 414
C-H: CCC(C)(C)[CH]F + [H], 418
C-H: [CH2]CC(C)(C)CF + [H], 421
C-H: [CH2]C(C)(CC)CF + [H], 427
C-F: [CH2]C(C)(C)CC + [F], 478

### CC(=O)C(C)N=[N+]=[N-]

C-N: C[CH]C(C)=O + [N]=[N+]=[N-], 261
C-C: CC(=O)[CH]N=[N+]=[N-] + [CH3], 298
C-C: C[C]=O + C[CH]N=[N+]=[N-], 302
C-H: C[C](N=[N+]=[N-])C(C)=O + [H], 330
C-C: [CH3] + CC([C]=O)N=[N+]=[N-], 354
C-H: [CH2]C(=O)C(C)N=[N+]=[N-] + [H], 404
C-H: [CH2]C(N=[N+]=[N-])C(C)=O + [H], 429